**Bond dissociation enthalpies, calculated (isolated molecules, 298.15 K, ±0.02 eV)**

COC(=O)CC(O)(C=O)OC

| bond | radicals formed | bond dissociation enthalpy (eV) |
| --- | --- | --- |
| C-C | [CH2]C(=O)OC + CO[C](O)C=O | 2.834 |
| C-O | COC(=O)C[C](O)C=O + C[O] (methoxy radical) | 3.145 |
| C-C | CO[C](O)CC(=O)OC + [CH]=O (formyl radical) | 3.339 |
| C-O | COC(=O)CC([O])(O)C=O + [CH3] (methyl radical) | 3.510 |
| C-O | CO[C](C=O)CC(=O)OC + [OH] (hydroxyl radical) | 3.800 |
| C-H | COC(=O)CC(O)([C]=O)OC + [H] (hydrogen atom) | 3.887 |
| C-O | [CH3] (methyl radical) + COC(O)(C=O)CC([O])=O | 3.889 |
| C-C | CO[C]=O + [CH2]C(O)(C=O)OC | 4.127 |
| C-H | [CH2]OC(O)(C=O)CC(=O)OC + [H] (hydrogen atom) | 4.204 |
| C-H | COC(=O)[CH]C(O)(C=O)OC + [H] (hydrogen atom) | 4.273 |
| C-H | [CH2]OC(=O)CC(O)(C=O)OC + [H] (hydrogen atom) | 4.333 |
| C-O | C[O] (methoxy radical) + COC(O)(C=O)C[C]=O | 4.427 |
| O-H | COC(=O)CC([O])(C=O)OC + [H] (hydrogen atom) | 4.749 |

COC(C)(C)O

| bond | radicals formed | bond dissociation enthalpy (eV) |
| --- | --- | --- |
| C-O | [CH3] (methyl radical) + CC(C)([O])O | 3.622 |
| C-C | CO[C](C)O + [CH3] (methyl radical) | 3.829 |
| C-O | C[O] (methoxy radical) + C[C](C)O | 3.899 |
| C-H | [CH2]OC(C)(C)O + [H] (hydrogen atom) | 4.175 |
| C-O | CO[C](C)C + [OH] (hydroxyl radical) | 4.346 |
| C-H | [CH2]C(C)(O)OC + [H] (hydrogen atom) | 4.483 |
| O-H | COC(C)(C)[O] + [H] (hydrogen atom) | 4.629 |